**Calculated bonds broken and formed (isolated molecules, 298.15 K, bond dissociation enthalpies in kcal/mol, machine-learned potential, ±0.6 kcal/mol)**

CC(=O)OCOC[N+](=O)[O-] + S → CC(=O)S + O=[N+]([O-])COCO: ΔH 8.5 kcal/mol
  broken: C-O in CC(=O)OCOC[N+](=O)[O-] 97.0, S-H in S 90.9
  formed: C-S in CC(=O)S 74.1, O-H in O=[N+]([O-])COCO 105.3

CC(=O)OCOCc1ccccc1 + CCl → COCc1ccccc1 + CC(=O)OCCl: ΔH 9.5 kcal/mol
  broken: O-C in CC(=O)OCOCc1ccccc1 90.5, C-Cl in CCl 83.6
  formed: O-C in COCc1ccccc1 83.7, C-Cl in CC(=O)OCCl 80.9